# Electron affinities of radicals, calculated (isolated molecules, 298.15 K, ±0.02 eV)

radical: anion; electron affinity (eV)
[CH2]C(=O)OCOC(=O)CC1CCC1: [CH2-]C(=O)OCOC(=O)CC1CCC1; 2.247
CC(=O)OCOC(=O)[CH]C1CCC1: CC(=O)OCOC(=O)[CH-]C1CCC1; 2.064
[CH2]C(=O)OCOC(=O)CCN: [CH2-]C(=O)OCOC(=O)CCN; 2.181
CC(=O)OCOC(=O)[CH]CN: CC(=O)OCOC(=O)[CH-]CN; 2.161
CC(=O)OCOC(=O)CC[NH]: CC(=O)OCOC(=O)CC[NH-]; 1.149